Computed proton affinities (isolated molecules, 298.15 K, ±2 kJ/mol):

Nc1ccc2cccc(-c3ccccc3)c2c1:

ion formed: atom, proton affinity (kJ/mol)
[NH3+]c1ccc2cccc(-c3ccccc3)c2c1: N, 897.0

Nc1ccc2cccc(Br)c2c1:

[NH3+]c1ccc2cccc(Br)c2c1: N, 880.1

Nc1ccc2cccc(C3CC3)c2c1:

[NH3+]c1ccc2cccc(C3CC3)c2c1: N, 895.9

Nc1ccc2cccc(CO)c2c1:

[NH3+]c1ccc2cccc(CO)c2c1: N, 895.5
Nc1ccc2cccc(C[OH2+])c2c1: O, 827.3

Nc1ccc2cccc(Cl)c2c1:

[NH3+]c1ccc2cccc(Cl)c2c1: N, 879.8

Nc1ccc2cccc(F)c2c1:

[NH3+]c1ccc2cccc(F)c2c1: N, 879.4